Relaxed molecules: computed positions (pm); atoms in no particular order

atom  x (pm)  y (pm)  z (pm)
N1    253.6   9.4     -36.8
H2    -90.7   -126.2  -87.1
H3    -156.5  -41.1   51.8
C4    -57.0   85.5    -87.5
H5    -184.2  224.7   -205.6
H6    -15.1   297.6   -33.6
C7    -77.7   212.8   -10.5
H8    70.9    -2.1    138.5
H9    -105.6  203.8   93.5
C10   -70.3   -46.0   -15.6
H11   19.4    88.7    -164.0
C12   -178.8  169.2   -113.2
N13   319.2   102.0   -48.7
H14   203.5   -181.6  -75.9
H15   -56.5   -206.8  205.0
C16   32.3    -213.1  142.3
C17   177.2   -93.7   -19.2
H18   117.8   -236.6  205.3
H19   18.0    -295.7  72.3
C20   53.9    -82.5   66.4
H21   -273.4  131.5   -77.3

Bonds of each atom but hydrogen, with their lengths:
N1: N13 114.1, C17 129.5
C4: C7 150.2, C10 150.5, H11 108.2, C12 150.0
C7: C4 150.2, H6 107.9, H9 108.1, C12 150.6
C10: H2 109.4, H3 109.5, C4 150.5, C20 153.2
C12: C4 150.0, H5 107.9, C7 150.6, H21 108.0
N13: N1 114.1
C16: H15 108.9, H18 108.8, H19 109.2, C20 152.6
C17: N1 129.5, H14 107.9, C20 150.5
C20: H8 109.3, C10 153.2, C16 152.6, C17 150.5

Double bonds: N1=N13, N1=C17

SMILES: C[C@@H](C=[N+]=[N-])CC1CC1

Atoms in the order of the SMILES: C16, C20, C17, N1, N13, C10, C4, C7, C12


atom  x (pm)  y (pm)  z (pm)
C1    4.2     -40.7   65.0
O2    92.2    26.2    -11.8
H3    36.0    -98.5   -167.5
H4    -174.0  -40.0   254.7
F5    76.3    223.0   -211.2
O6    17.8    3.9     188.7
O7    -71.5   -126.1  27.5
C8    -70.7   -58.6   282.6
H9    -47.9   -12.9   378.1
F10   -110.0  120.8   -178.6
C11   14.5    105.6   -223.4
H12   -52.6   -165.6  285.8
H13   189.6   -8.5    -186.4
F14   8.7     75.7    -353.5
C15   87.5    -4.5    -149.8

Bonds of each atom but hydrogen, with their lengths:
C1: O2 134.6, O6 132.2, O7 120.1
O2: C1 134.6, C15 141.5
F5: C11 133.2
O6: C1 132.2, C8 143.4
O7: C1 120.1
C8: H4 108.6, O6 143.4, H9 108.3, H12 108.6
F10: C11 133.2
C11: F5 133.2, F10 133.2, F14 133.6, C15 151.2
F14: C11 133.6
C15: O2 141.5, H3 108.6, C11 151.2, H13 108.5

Double bond: C1=O7

SMILES: COC(=O)OCC(F)(F)F

Atoms in the order of the SMILES: C8, O6, C1, O7, O2, C15, C11, F14, F10, F5


atom  x (pm)  y (pm)  z (pm)
O1    -114.5  -63.0   -42.7
C2    17.3    -194.9  405.1
C3    -56.4   7.7     -152.3
C4    -40.8   -76.4   70.5
H5    -148.1  196.5   -88.3
H6    -102.0  21.6    -361.6
H7    -144.2  -134.2  -287.6
H8    141.8   194.4   -190.1
H9    45.9    -28.3   -168.0
H10   -244.0  8.5     -256.9
H11   43.2    341.5   -137.5
H12   -36.9   -250.6  477.3
C13   154.6   -54.4   224.8
H14   248.8   -106.2  205.1
C15   -142.1  -26.4   -272.6
C16   48.5    234.7   -152.5
C17   -55.2   155.4   -126.5
H18   181.7   41.6    269.0
H19   135.9   27.5    21.6
C20   82.2    -31.0   94.6
C21   79.4    -131.4  323.7
H22   -95.5   -132.7  144.8

Bonds of each atom but hydrogen, with their lengths:
O1: C3 142.8, C4 135.7
C2: H12 106.1, C21 120.5
C3: O1 142.8, H9 109.6, C15 151.6, C17 149.9
C4: O1 135.7, C20 133.3, H22 108.1
C13: H14 109.3, H18 109.1, C20 150.8, C21 146.2
C15: C3 151.6, H6 108.8, H7 108.9, H10 108.8
C16: H8 108.4, H11 108.0, C17 133.1
C17: C3 149.9, H5 108.5, C16 133.1
C20: C4 133.3, C13 150.8, H19 107.9
C21: C2 120.5, C13 146.2

Double bonds: C4=C20, C16=C17
Triple bond: C2#C21

SMILES: C#CC/C=C/O[C@@H](C)C=C

Atoms in the order of the SMILES: C2, C21, C13, C20, C4, O1, C3, C15, C17, C16


atom  x (pm)  y (pm)  z (pm)
C1    53.9    37.3    168.0
H2    102.4   -135.1  -44.6
C3    -153.9  -59.6   72.7
O4    -15.4   -46.6   -197.1
C5    -27.9   21.2    41.3
H6    -5.7    81.3    247.1
H7    -61.2   119.4   6.9
O8    -230.6  -88.8   -33.1
H9    -185.4  -61.6   -114.4
Cl10  193.4   145.0   138.8
H11   93.1    -58.0   202.2
O12   -184.7  -92.7   183.7
H13   187.3   2.0     -237.2
H14   82.0    142.6   -182.9
C15   101.1   36.3    -181.8
C16   51.5    -42.7   -69.8

Bonds of each atom but hydrogen, with their lengths:
C1: C5 151.7, H6 108.4, Cl10 178.6, H11 108.6
C3: C5 152.9, O8 133.9, O12 119.9
O4: C15 143.8, C16 143.9
C5: C1 151.7, C3 152.9, H7 109.2, C16 150.8
O8: C3 133.9, H9 96.9
Cl10: C1 178.6
O12: C3 119.9
C15: O4 143.8, H13 108.1, H14 108.0, C16 145.8
C16: H2 108.5, O4 143.9, C5 150.8, C15 145.8

Double bond: C3=O12

SMILES: O=C(O)[C@@H](CCl)[C@@H]1CO1

Atoms in the order of the SMILES: O12, C3, O8, C5, C1, Cl10, C16, C15, O4


atom  x (pm)  y (pm)  z (pm)
C1    -17.1   -46.4   -27.6
N2    37.6    -214.5  305.7
H3    31.0    -22.5   67.6
H4    10.1    274.3   100.8
C5    -92.4   75.9    -77.6
H6    73.6    166.7   -180.8
C7    0.5     194.3   -104.5
H8    251.6   275.8   123.8
Br9   -173.5  -235.3  -175.3
H10   -146.3  51.1    -169.2
H11   57.4    -309.3  4.8
H12   269.8   209.2   -47.5
C13   -31.3   -283.3  62.4
H14   -167.5  104.6   -3.4
H15   -58.7   276.5   -145.4
H16   -94.9   -371.5  67.5
H17   -193.9  -141.7  51.9
C18   -104.9  -167.7  -5.0
H19   62.6    -72.9   -97.6
C20   8.7     -246.4  198.4
C21   72.4    240.9   18.3
C22   204.8   242.0   32.5

Bonds of each atom but hydrogen, with their lengths:
C1: H3 109.3, C5 152.1, C18 151.4, H19 109.3
N2: C20 115.6
C5: C1 152.1, C7 152.9, H10 109.1, H14 109.4
C7: C5 152.9, H6 109.2, H15 109.2, C21 149.7
Br9: C18 195.6
C13: H11 108.9, H16 108.9, C18 152.7, C20 146.5
C18: C1 151.4, Br9 195.6, C13 152.7, H17 108.8
C20: N2 115.6, C13 146.5
C21: H4 108.6, C7 149.7, C22 133.2
C22: H8 108.0, H12 108.2, C21 133.2

Double bond: C21=C22
Triple bond: N2#C20

SMILES: C=CCCC[C@@H](Br)CC#N

Atoms in the order of the SMILES: C22, C21, C7, C5, C1, C18, Br9, C13, C20, N2


atom  x (pm)  y (pm)  z (pm)
C1    104.3   -79.6   267.8
H2    -116.0  -126.8  -133.2
C3    -2.0    -82.5   45.5
C4    -12.3   48.7    -161.7
C5    -47.3   -55.0   -89.7
H6    -103.0  -268.5  87.4
S7    105.2   22.1    130.2
O8    -155.6  278.8   -155.5
H9    11.0    -265.5  325.1
C10   -36.3   -191.0  122.1
C11   25.0    -189.3  250.0
C12   23.0    152.9   -231.8
N13   -54.9   276.9   -224.0
H14   162.3   -53.0   354.5
H15   107.4   160.8   -298.1
O16   -10.8   370.9   -288.9

Bonds of each atom but hydrogen, with their lengths:
C1: S7 171.1, C11 136.5, H14 107.6
C3: C5 145.2, S7 172.1, C10 137.2
C4: C5 131.0, C12 130.5
C5: H2 108.5, C3 145.2, C4 131.0
S7: C1 171.1, C3 172.1
O8: N13 121.8
C10: C3 137.2, H6 108.0, C11 141.8
C11: C1 136.5, H9 107.9, C10 141.8
C12: C4 130.5, N13 146.6, H15 107.6
N13: O8 121.8, C12 146.6, O16 122.4
O16: N13 122.4

Double bonds: C4=C5, C4=C12, O8=N13
Aromatic bonds: C1:S7, C1:C11, C3:S7, C3:C10, C10:C11

SMILES: O=[N+]([O-])C=C=Cc1cccs1

Atoms in the order of the SMILES: O8, N13, O16, C12, C4, C5, C3, C10, C11, C1, S7


atom  x (pm)  y (pm)  z (pm)
C1    -146.9  9.9     -123.9
H2    330.8   250.3   49.1
C3    267.5   -62.4   -7.7
C4    -93.2   55.3    9.1
C5    -150.4  -33.8   115.9
C6    128.7   -65.1   -9.8
H7    -262.8  -131.5  -232.8
H8    -123.7  158.8   27.5
C9    132.5   168.7   32.3
H10   -119.5  64.5    -213.0
C11   -225.0  -96.9   -138.0
H12   323.9   -153.4  -23.5
H13   76.2    -158.0  -27.1
O14   -268.5  -176.5  -35.8
C15   271.5   161.2   32.5
H16   83.5    263.7   48.7
C17   -228.3  -138.3  89.3
H18   -125.7  -14.1   219.2
N19   339.6   48.2    12.9
C20   58.4    53.3    10.7
H21   -268.7  -203.8  164.7

Bonds of each atom but hydrogen, with their lengths:
C1: C4 150.4, H10 108.0, C11 133.1
C3: C6 138.8, H12 108.2, N19 133.6
C4: C1 150.4, C5 150.4, H8 109.5, C20 151.6
C5: C4 150.4, C17 133.0, H18 108.0
C6: C3 138.8, H13 108.1, C20 139.2
C9: C15 139.2, H16 108.1, C20 138.8
C11: C1 133.1, H7 107.8, O14 136.7
O14: C11 136.7, C17 136.8
C15: H2 108.3, C9 139.2, N19 133.4
C17: C5 133.0, O14 136.8, H21 107.7
N19: C3 133.6, C15 133.4
C20: C4 151.6, C6 139.2, C9 138.8

Double bonds: C1=C11, C5=C17
Aromatic bonds: C3:C6, C3:N19, C6:C20, C9:C15, C9:C20, C15:N19

SMILES: C1=CC(c2ccncc2)C=CO1

Atoms in the order of the SMILES: C11, C1, C4, C20, C9, C15, N19, C3, C6, C5, C17, O14


atom  x (pm)  y (pm)  z (pm)
H1    -246.3  -54.5   -118.9
H2    -217.5  319.9   -103.7
H3    199.5   -244.0  -26.0
H4    -59.0   152.8   257.5
C5    -90.9   -60.9   -341.6
O6    -16.5   -56.4   359.7
H7    286.8   131.7   133.6
C8    68.1    -163.4  -175.2
C9    -115.7  -136.0  29.8
H10   -62.3   43.7    -353.7
C11   -151.5  238.3   83.7
C12   64.2    -93.2   277.2
C13   101.4   -202.9  -46.1
H14   -197.9  -68.2   -360.4
H15   -187.6  -123.9  110.0
H16   -38.7   -118.7  -417.7
H17   -245.3  257.0   133.9
H18   140.5   -174.8  -254.9
C19   -57.0   -108.9  -203.5
C20   -148.5  -96.6   -99.1
H21   -31.2   -280.9  249.6
C22   -136.0  273.8   -49.9
C23   90.8    193.3   -43.5
H24   185.5   175.9   -93.0
C25   -46.8   179.3   153.5
C26   -14.1   251.4   -113.3
H27   -0.8    279.8   -216.8
C28   46.9    -223.1  200.4
C29   185.8   -14.0   240.9
C30   9.9     -189.5  57.9
C31   189.3   91.4    158.3
H32   140.4   -279.4  202.2
H33   279.2   -53.9   278.9
C34   75.3    154.9   90.1

Bonds of each atom but hydrogen, with their lengths:
C5: H10 109.1, H14 108.9, H16 108.9, C19 150.1
O6: C12 121.1
C8: C13 139.1, H18 108.3, C19 139.4
C9: H15 108.4, C20 138.7, C30 139.4
C11: H17 108.0, C22 139.1, C25 139.0
C12: O6 121.1, C28 151.9, C29 149.6
C13: H3 108.2, C8 139.1, C30 139.2
C19: C5 150.1, C8 139.4, C20 139.4
C20: H1 108.3, C9 138.7, C19 139.4
C22: H2 108.0, C11 139.1, C26 139.2
C23: H24 108.3, C26 138.8, C34 139.9
C25: H4 108.0, C11 139.0, C34 139.7
C26: C22 139.2, C23 138.8, H27 108.1
C28: C12 151.9, H21 108.9, C30 151.0, H32 109.2
C29: C12 149.6, C31 134.0, H33 108.4
C30: C9 139.4, C13 139.2, C28 151.0
C31: H7 108.4, C29 134.0, C34 147.2
C34: C23 139.9, C25 139.7, C31 147.2

Double bonds: O6=C12, C29=C31
Aromatic bonds: C8:C13, C8:C19, C9:C20, C9:C30, C11:C22, C11:C25, C13:C30, C19:C20, C22:C26, C23:C26, C23:C34, C25:C34

SMILES: Cc1ccc(CC(=O)/C=C\c2ccccc2)cc1

Atoms in the order of the SMILES: C5, C19, C20, C9, C30, C28, C12, O6, C29, C31, C34, C25, C11, C22, C26, C23, C13, C8